Reaction enthalpies from bond strengths (calculated, gas phase, 298.15 K, bond dissociation enthalpies in kJ/mol, ±1.9 kJ/mol)

CC(N)CCCO + C -> CCC(N)CCCO + [H][H]
Broken: C-H in CC(N)CCCO 427.3, C-H in C 438.0
Formed: C-C in CCC(N)CCCO 366.5, H-H in [H][H] 435.4
ΔH = 865.3 - 801.9 = 63.4 kJ/mol